Conformers, calculated (gas phase, atoms numbered as in the SMILES, hydrogens last, ±0.004 eV)

CC(=O)N[C@@]12CCC[C@@H]1NC[C@H]1CCCC[C@H]12

| conformer | shape | energy above the lowest (eV) |
| --- | --- | --- |
| 1 | C1-C2-N4-C5 174°; C2-N4-C5-C6 68°; N4 on C5 equatorial; C6 on C5 axial; C8 on C9 equatorial; C13 on C12 equatorial; C16 on C17 axial; C11 on C12 axial; C5 on C17 equatorial | 0.000 |
| 2 | C1-C2-N4-C5 -2°; C2-N4-C5-C6 74°; N4 on C5 equatorial; C6 on C5 axial; C8 on C9 equatorial; C13 on C12 equatorial; C16 on C17 axial; C11 on C12 axial; C5 on C17 equatorial | 0.191 |
| 3 | C1-C2-N4-C5 -176°; C2-N4-C5-C6 -55° | 0.224 |
| 4 | C1-C2-N4-C5 -179°; C2-N4-C5-C6 -63° | 0.266 |

Nc1nc(CSc2nnon2)ns1

| conformer | shape | energy above the lowest (eV) |
| --- | --- | --- |
| 1 | H14-N1-C2-N3 -17°; N3-C4-C5-S6 68°; C4-C5-S6-C7 -73°; C5-S6-C7-N8 -45° | 0.000 |
| 2 | H14-N1-C2-N3 -17°; N3-C4-C5-S6 81°; C4-C5-S6-C7 71°; C5-S6-C7-N8 49° | 0.025 |
| 3 | H14-N1-C2-N3 16°; N3-C4-C5-S6 58°; C4-C5-S6-C7 176°; C5-S6-C7-N8 -180° | 0.029 |
| 4 | H14-N1-C2-N3 158°; N3-C4-C5-S6 82°; C4-C5-S6-C7 73°; C5-S6-C7-N8 47° | 0.031 |
| 5 | H14-N1-C2-N3 -17°; N3-C4-C5-S6 68°; C4-C5-S6-C7 -70°; C5-S6-C7-N8 121° | 0.046 |

OCC[C@@H]1CCNCC[C@H]2C[C@@H](Oc3cccnc3)CCCC[C@@H]12

| conformer | shape | energy above the lowest (eV) |
| --- | --- | --- |
| 1 | H25-O1-C2-C3 -177°; O1-C2-C3-C4 -172°; C2-C3-C4-C5 -65°; C11-C12-O13-C14 -78°; C12-O13-C14-C15 -2° | 0.000 |
| 2 | H25-O1-C2-C3 180°; O1-C2-C3-C4 -97°; C2-C3-C4-C5 -155°; C11-C12-O13-C14 45°; C12-O13-C14-C15 -151°; hydrogen bond O1-H···N18 2.19 Å | 0.045 |
| 3 | H25-O1-C2-C3 176°; O1-C2-C3-C4 79°; C2-C3-C4-C5 65°; C11-C12-O13-C14 -159°; C12-O13-C14-C15 -179° | 0.047 |
| 4 | H25-O1-C2-C3 172°; O1-C2-C3-C4 77°; C2-C3-C4-C5 63°; C11-C12-O13-C14 -159°; C12-O13-C14-C15 2° | 0.051 |
| 5 | H25-O1-C2-C3 60°; O1-C2-C3-C4 173°; C2-C3-C4-C5 -79°; C11-C12-O13-C14 -159°; C12-O13-C14-C15 -179° | 0.075 |